Distorted molecules, computed positions (Å), displacements from the relaxed shape (Å), forces (eV/Å, ±0.009) and work on the way back, half of force times distance (eV). Atoms in the order of the SMILES, hydrogens last

**NCC[C@H](C(=O)O)c1ccc(Cl)cc1**

atom x y z dx dy dz Fx Fy Fz work
N1 -0.610 2.348 -1.975 0.047 0.103 -0.089 -5.578 -2.329 4.624 0.457
C2 -0.573 0.819 -2.080 0.160 0.020 0.022 -9.625 4.044 -3.573 0.769
C3 0.526 0.131 -1.818 -0.080 -0.016 -0.018 12.050 2.327 0.289 0.503
C4 1.210 0.110 -0.391 0.159 -0.263 -0.037 -12.174 9.884 -1.328 2.243
C5 2.456 -0.176 -0.286 0.041 0.053 -0.165 9.602 -10.333 2.827 0.310
O6 2.935 -1.510 -0.847 0.061 -0.335 -0.137 -1.711 7.603 2.514 1.498
O7 2.976 0.294 0.951 -0.103 -0.105 0.082 0.491 -0.816 -3.088 0.109
C8 0.024 -0.205 0.588 -0.053 0.023 -0.049 2.243 -3.779 0.464 0.114
C9 -0.704 0.579 1.415 0.003 -0.017 -0.027 -0.832 0.320 0.797 0.015
C10 -1.602 -0.112 2.358 0.026 -0.168 0.026 -0.517 10.794 -0.789 0.924
C11 -1.821 -1.346 2.333 -0.062 -0.024 -0.081 0.601 -8.127 -0.267 -0.090
Cl12 -2.944 -2.013 3.421 -0.045 -0.008 -0.104 -0.918 -0.576 0.641 0.010
C13 -0.991 -2.296 1.595 -0.002 -0.131 -0.029 0.702 8.494 -1.650 0.533
C14 -0.083 -1.653 0.737 -0.008 -0.042 0.001 -0.226 -0.061 0.305 -0.002
H15 0.053 2.583 -2.585 0.144 -0.091 0.022 2.338 2.534 -3.335 -0.016
H16 -1.702 2.847 -1.910 -0.125 0.187 0.049 4.781 -2.143 -1.046 0.525
H17 -1.071 0.555 -3.174 -0.036 0.030 -0.057 1.621 0.230 2.327 0.092
H18 -1.309 0.364 -1.442 0.182 -0.038 -0.018 -1.079 0.492 0.578 0.113
H19 0.559 -0.817 -1.991 0.006 0.106 0.007 -0.825 -5.824 -1.880 0.318
H20 1.488 0.517 -2.557 0.118 -0.032 -0.086 -2.298 -0.877 1.674 0.194
H21 1.174 1.372 -0.110 0.059 -0.070 0.049 0.478 -2.729 -0.845 -0.089
H22 3.856 -0.107 1.013 -0.055 -0.029 0.030 -0.098 -0.075 0.159 -0.006
H23 -0.664 1.688 1.345 -0.063 0.018 -0.018 -0.014 -0.965 0.340 0.011
H24 -2.344 0.638 2.922 -0.107 -0.056 -0.035 1.877 -1.976 -0.965 0.028
H25 -1.002 -3.244 1.758 0.104 -0.009 0.052 -0.292 -5.792 0.864 -0.033
H26 0.690 -2.175 0.155 0.156 0.087 0.033 -0.596 -0.322 0.363 0.055

Sum of the work: 8.583 eV. Energy above the relaxed shape: 9.408 eV

**C=C[C@H](O)C[C@H](C=C)C(C)=O**

atom x y z dx dy dz Fx Fy Fz work
C1 2.166 2.817 1.675 -0.051 -0.006 0.036 5.206 -3.474 -2.033 0.159
C2 1.062 2.525 1.150 0.051 -0.004 -0.005 -7.026 -0.692 -1.507 0.174
C3 0.752 1.358 0.243 0.004 -0.025 0.013 -0.094 -0.221 -0.941 0.004
O4 0.113 1.771 -1.046 -0.046 -0.077 -0.056 3.398 2.933 0.261 0.198
C5 -0.245 0.329 0.823 -0.017 -0.059 -0.013 0.044 2.207 1.999 0.078
C6 -0.665 -0.713 -0.142 0.017 -0.028 0.009 -2.847 1.609 -1.512 0.054
C7 -1.658 -1.656 0.534 -0.058 0.016 0.019 4.514 -0.264 1.726 0.117
C8 -2.848 -1.976 0.169 -0.009 -0.037 0.063 -0.488 4.561 -5.748 0.263
C9 0.475 -1.424 -0.716 -0.022 0.048 -0.002 3.145 -1.942 1.276 0.082
C10 0.278 -1.956 -2.104 -0.058 0.033 0.013 3.297 -1.398 -1.362 0.128
O11 1.502 -1.669 -0.018 0.011 0.011 0.035 -2.506 0.708 -2.017 0.045
H12 2.362 3.583 2.238 -0.009 -0.073 -0.071 0.578 4.161 3.283 0.271
H13 3.100 2.267 1.371 0.020 0.043 -0.008 -1.022 0.275 0.359 0.006
H14 0.121 3.102 1.438 -0.027 -0.030 0.021 1.274 -0.577 -0.409 0.013
H15 1.731 0.882 0.037 0.040 0.008 0.024 -0.566 -0.073 -0.144 0.013
H16 0.756 2.563 -1.375 0.027 0.029 -0.030 -2.429 -2.801 0.963 0.088
H17 -1.189 0.898 1.176 -0.078 -0.027 -0.015 1.501 -0.837 -0.413 0.044
H18 0.264 -0.112 1.706 0.012 -0.033 0.010 -0.489 0.137 -0.391 0.007
H19 -1.190 -0.137 -1.020 0.022 0.081 -0.038 0.706 -1.273 1.481 0.072
H20 -1.155 -2.180 1.430 0.036 0.007 0.051 -0.984 0.759 -1.287 0.048
H21 -3.331 -1.436 -0.781 -0.064 0.001 -0.030 1.013 -1.372 2.208 0.066
H22 -3.358 -2.635 0.657 0.099 0.024 0.033 -3.228 -3.728 2.712 0.160
H23 1.181 -2.683 -2.404 0.029 -0.022 -0.037 -2.019 1.371 0.981 0.063
H24 0.365 -1.186 -2.895 0.036 -0.045 -0.093 -0.548 -0.062 0.665 0.039
H25 -0.646 -2.505 -2.168 -0.023 -0.007 0.051 -0.427 -0.006 -0.150 -0.001

Sum of the work: 2.191 eV. Energy above the relaxed shape: 2.207 eV